Isomers of C7H15FNO2PS2, calculated (gas phase, 298.15 K, ±1 kJ/mol)

{"isomer": "CP(C)[C@@H]1CCS[C@@](F)(S(N)(=O)=O)C1", "enthalpy_above_the_lowest_of_these_kj_per_mol": 0}
{"isomer": "CP(C)[C@@H]1CCS[C@](F)(S(N)(=O)=O)C1", "enthalpy_above_the_lowest_of_these_kj_per_mol": 6}